Computed positions (Å), relaxed molecules. Atoms in the order of the SMILES, hydrogens last

C=C[C@H](CF)C[C@@H](C#N)C=C:

C3 [C@H]: H15, C4, C6 anticlockwise seen from C2
C7 [C@@H]: H20, C8, C10 clockwise seen from C6

atom x y z
C1 -1.015 -2.241 0.562
C2 -0.204 -1.738 -0.368
C3 -0.365 -0.378 -0.981
C4 -0.595 -0.484 -2.477
F5 0.516 -1.051 -3.090
C6 0.847 0.513 -0.700
C7 1.025 0.803 0.801
C8 2.292 1.517 1.009
N9 3.286 2.090 1.154
C10 -0.115 1.613 1.361
C11 -0.924 1.176 2.322
H12 -0.861 -3.230 0.967
H13 -1.858 -1.673 0.936
H14 0.635 -2.326 -0.726
H15 -1.261 0.090 -0.562
H16 -1.451 -1.120 -2.698
H17 -0.743 0.502 -2.920
H18 1.748 0.034 -1.082
H19 0.739 1.462 -1.230
H20 1.087 -0.141 1.343
H21 -0.258 2.596 0.926
H22 -0.789 0.201 2.768
H23 -1.737 1.786 2.686

O=Cc1ccc(OP(=O)(O)O)o1:

atom x y z
O1 2.387 -0.609 -2.327
C2 1.274 -0.302 -2.700
C3 0.203 0.099 -1.812
C4 -1.090 0.470 -2.035
C5 -1.675 0.740 -0.764
C6 -0.679 0.512 0.129
O7 -0.639 0.640 1.460
P8 0.186 -0.449 2.336
O9 -0.252 -1.810 2.093
O10 -0.022 0.143 3.769
O11 1.692 -0.094 2.102
O12 0.465 0.132 -0.468
H13 0.994 -0.310 -3.767
H14 -1.566 0.535 -2.999
H15 -2.679 1.045 -0.534
H16 -0.594 -0.419 4.298
H17 1.997 -0.326 1.216

C=C[C@H](O/C=C\CF)C(F)(F)F:

C3 [C@H]: H16, O4, C9 anticlockwise seen from C2
C5=C6 Z: O4 and C7 on the same side

atom x y z
C1 -1.095 0.584 2.572
C2 -1.203 0.502 1.249
C3 -0.836 -0.729 0.482
O4 0.122 -0.460 -0.525
C5 1.360 -0.141 -0.049
C6 2.270 0.467 -0.806
C7 2.019 0.910 -2.203
F8 2.292 2.273 -2.314
C9 -2.032 -1.314 -0.253
F10 -1.693 -2.392 -0.955
F11 -2.970 -1.678 0.626
F12 -2.577 -0.433 -1.092
H13 -1.354 1.489 3.100
H14 -0.751 -0.257 3.161
H15 -1.541 1.343 0.657
H16 -0.474 -1.510 1.158
H17 1.563 -0.446 0.972
H18 3.247 0.642 -0.381
H19 0.982 0.751 -2.488
H20 2.673 0.400 -2.909

NC(=O)[C@H](CC=O)N=O:

C4 [C@H]: H12, C5, N8 anticlockwise seen from C2

atom x y z
N1 -0.773 -0.701 2.335
C2 -0.760 0.217 1.345
O3 -1.453 1.213 1.340
C4 0.239 -0.051 0.217
C5 -0.175 0.562 -1.094
C6 0.987 0.775 -2.023
O7 2.142 0.676 -1.687
N8 0.521 -1.519 0.156
O9 0.538 -1.974 -0.956
H10 -1.401 -0.559 3.103
H11 -0.226 -1.540 2.269
H12 1.200 0.363 0.544
H13 -0.642 1.529 -0.896
H14 -0.924 -0.050 -1.599
H15 0.726 1.063 -3.054

O=C1[C@H](OC(F)(F)F)CC[C@H]1c1cccs1:

C3 [C@H]: H17, O4, C9 anticlockwise seen from C2

atom x y z
O1 1.894 0.583 -0.088
C2 0.702 0.578 -0.215
C3 -0.055 0.943 -1.497
O4 0.589 2.013 -2.179
C5 1.021 1.734 -3.416
F6 1.600 2.813 -3.904
F7 0.017 1.387 -4.234
F8 1.897 0.728 -3.443
C9 -1.449 1.297 -1.012
C10 -1.673 0.289 0.120
C11 -0.336 0.265 0.873
C12 -0.016 -0.953 1.670
C13 0.654 -1.016 2.860
C14 0.864 -2.349 3.309
C15 0.354 -3.275 2.447
S16 -0.385 -2.534 1.092
H17 -0.087 0.050 -2.126
H18 -1.432 2.317 -0.621
H19 -2.195 1.242 -1.799
H20 -1.880 -0.697 -0.301
H21 -2.507 0.551 0.766
H22 -0.291 1.125 1.548
H23 0.990 -0.137 3.388
H24 1.365 -2.607 4.229
H25 0.358 -4.347 2.538

CO/N=C/C=C/C#N:

N3=C4 E: O2 and C5 on opposite sides
C5=C6 E: C4 and C7 on opposite sides

atom x y z
C1 -1.650 -2.438 -1.347
O2 -0.411 -1.788 -1.092
N3 -0.649 -0.661 -0.334
C4 0.448 -0.043 -0.084
C5 0.392 1.167 0.702
C6 1.501 1.868 0.997
C7 1.460 3.065 1.772
N8 1.452 4.040 2.398
H9 -2.120 -2.741 -0.415
H10 -1.401 -3.310 -1.942
H11 -2.317 -1.781 -1.904
H12 1.399 -0.418 -0.453
H13 -0.579 1.493 1.045
H14 2.475 1.546 0.655

Cc1ccc([N+](=O)[O-])[nH]1:

atom x y z
C1 0.608 -1.522 1.708
C2 0.013 -0.692 0.627
C3 -1.220 -0.774 0.004
C4 -1.300 0.255 -0.961
C5 -0.105 0.925 -0.885
N6 0.378 2.040 -1.617
O7 1.508 2.443 -1.336
O8 -0.351 2.524 -2.471
N9 0.683 0.355 0.070
H10 1.531 -1.999 1.382
H11 0.829 -0.924 2.591
H12 -0.093 -2.302 1.994
H13 -1.978 -1.506 0.227
H14 -2.109 0.492 -1.627
H15 1.605 0.688 0.291

C[S@](=O)c1ccc(-c2ccc(C(F)(F)F)cc2)[nH]1:

atom x y z
C1 -1.760 4.395 -1.497
S2 -2.905 3.051 -1.156
O3 -3.055 2.998 0.324
C4 -1.801 1.721 -1.518
C5 -1.355 1.116 -2.672
C6 -0.487 0.075 -2.266
C7 -0.441 0.069 -0.881
C8 0.290 -0.794 0.038
C9 0.494 -0.431 1.374
C10 1.190 -1.262 2.238
C11 1.702 -2.469 1.775
C12 2.491 -3.340 2.704
F13 1.976 -3.344 3.939
F14 2.539 -4.609 2.287
F15 3.762 -2.920 2.819
C16 1.515 -2.842 0.448
C17 0.809 -2.013 -0.409
N18 -1.243 1.090 -0.449
H19 -0.888 4.271 -0.859
H20 -2.282 5.321 -1.267
H21 -1.485 4.360 -2.549
H22 -1.614 1.391 -3.680
H23 0.061 -0.588 -2.913
H24 0.122 0.515 1.746
H25 1.335 -0.975 3.270
H26 1.906 -3.784 0.092
H27 0.642 -2.321 -1.431
H28 -1.524 1.318 0.493